**Reaction enthalpies from bond strengths (computed, isolated molecules, 298.15 K, bond dissociation enthalpies in kJ/mol, ±2 kJ/mol)**

NNc1nc(Cl)co1 + hydrogen chloride (Cl) -> NNc1nc(Cl)c(Cl)o1 + hydrogen ([H][H])
Broken: C-H in NNc1nc(Cl)co1 516.9, Cl-H in hydrogen chloride (Cl) 431.1
Formed: C-Cl in NNc1nc(Cl)c(Cl)o1 430.8, H-H in hydrogen ([H][H]) 435.4
ΔH = 948.0 - 866.2 = 81.8 kJ/mol